A distorted molecule: computed positions (Å), relaxed positions (Å), forces (eV/Å, ±0.009) and work on the way back, half of force times distance (eV); atoms in the order of the SMILES, hydrogens last

C/C(Br)=C\P(C)C:

{"atoms": ["C", "C", "Br", "C", "P", "C", "C", "H", "H", "H", "H", "H", "H", "H", "H", "H", "H"],
 "positions": [[-1.65, -0.318, 2.148], [-1.638, 0.281, 0.777], [-3.365, 1.035, 0.427], [-0.799, 0.427, -0.137], [0.903, -0.322, 0.032], [0.966, -1.259, -1.567], [1.938, 1.1, -0.545], [-0.65, -0.74, 2.329], [-2.396, -1.059, 2.22], [-1.77, 0.508, 2.895], [-1.041, 0.885, -1.141], [1.953, -1.739, -1.679], [0.675, -0.72, -2.414], [0.36, -2.205, -1.464], [2.9, 0.866, -0.656], [1.845, 1.839, 0.226], [1.492, 1.45, -1.479]],
 "relaxed_positions": [[-1.577, -0.298, 2.153], [-1.675, 0.299, 0.791], [-3.384, 1.069, 0.433], [-0.745, 0.353, -0.165], [0.926, -0.344, 0.018], [0.972, -1.321, -1.54], [1.89, 1.114, -0.549], [-0.59, -0.732, 2.301], [-2.336, -1.071, 2.279], [-1.754, 0.463, 2.91], [-0.994, 0.833, -1.107], [1.992, -1.664, -1.711], [0.65, -0.729, -2.399], [0.329, -2.193, -1.447], [2.925, 0.811, -0.708], [1.875, 1.886, 0.218], [1.495, 1.527, -1.479]],
 "forces": [[2.252, 1.519, 0.175], [-4.652, -0.097, 3.858], [-0.599, 0.198, -0.093], [4.966, 0.174, -5.003], [0.02, -0.073, -0.62], [0.075, -2.784, 1.94], [-4.497, 0.592, 0.407], [-0.366, -0.138, 0.047], [-0.873, -0.675, 0.272], [-0.275, -0.847, -0.598], [0.175, -0.381, 1.335], [0.009, 0.784, -0.091], [-0.346, 0.829, -1.269], [0.011, 1.142, -0.148], [3.794, -1.165, -0.518], [0.021, 0.683, 0.206], [0.283, 0.236, 0.099]],
 "work": [[0.098], [0.112], [0.009], [0.198], [0.005], [0.113], [0.111], [-0.012], [-0.014], [0.012], [0.037], [0.031], [-0.009], [0.005], [0.093], [0.016], [0.01]]}

Sum of the work: 0.814 eV. Energy above the relaxed shape: 0.785 eV